# Computed proton affinities (isolated molecules, 298.15 K, ±2 kJ/mol)

## CC(C)C(O)C(O)C=O

| ion formed | atom | proton affinity (kJ/mol) |
| --- | --- | --- |
| CC(C)C(O)C(O)C=[OH+] | O | 820 |
| CC(C)C([OH2+])C(O)C=O | O | 818 |
| CC(C)C(O)C([OH2+])C=O | O | 813 |

## CCC(Cc1ccncc1)N=O

| ion formed | atom | proton affinity (kJ/mol) |
| --- | --- | --- |
| CCC(Cc1cc[nH+]cc1)N=O | N | 948 |

## Fc1nc(C(F)(F)F)cs1

| ion formed | atom | proton affinity (kJ/mol) |
| --- | --- | --- |
| Fc1[nH+]c(C(F)(F)F)cs1 | N | 818 |